Computed isomers (gas phase, 298.15 K):

**C11H9NO2 (±0.2 kcal/mol)**

isomer,ΔH relative to the lowest isomer listed (kcal/mol)
N#Cc1ccc(/C=C(\O)CC=O)cc1,0.0
N#Cc1ccc(/C=C(/O)CC=O)cc1,2.5

**C12H10O2S (±0.7 kcal/mol)**

isomer,ΔH relative to the lowest isomer listed (kcal/mol)
O=S(=O)(c1ccccc1)c1ccccc1,0.0
C#Cc1ccc(CS(C)(=O)=O)cc1C#C,70.7

**C9H18N2O3S (±0.7 kcal/mol)**

isomer,ΔH relative to the lowest isomer listed (kcal/mol)
CC(=O)N[C@H]1CC[C@@H](S(C)(=O)=O)[C@@H](N)C1,0.0
CS(=O)(=O)[C@H](CC1CC1)C(=O)NCCN,28.8

**C15H15N7O2 (±0.3 kcal/mol)**

isomer,ΔH relative to the lowest isomer listed (kcal/mol)
CCc1cc2cncnc2c(/C=N/c2cn(C(N)=O)nn2)c1OC,0.0
CCc1cc2cncnc2c(/C=N\c2cn(C(N)=O)nn2)c1OC,1.5

**C6H10Cl2O3S (±0.2 kcal/mol)**

isomer,ΔH relative to the lowest isomer listed (kcal/mol)
CS(=O)(=O)[C@]1(Cl)CCC[C@H](Cl)O1,0.0
CS(=O)(=O)[C@]1(Cl)CCC[C@@H](Cl)O1,0.6

**C10H24N2O2SSi (±0.3 kcal/mol)**

isomer,ΔH relative to the lowest isomer listed (kcal/mol)
C[Si](C)(C)CS(=O)(=O)[C@H]1CCC[C@@H](NN)C1,0.0
C[Si](C)(C)CS(=O)(=O)[C@H]1CCC[C@H](NN)C1,2.1

**C19H30O4Si (±0.3 kcal/mol)**

isomer,ΔH relative to the lowest isomer listed (kcal/mol)
C[C@H](c1cccc(O)c1)[C@@H]1OO[C@H]2[C@H]1[C@H]([Si](C)(C)C)CCC[C@@H]2O,0.0
C[C@H](c1cccc(O)c1)[C@@H]1OO[C@H]2[C@H]1[C@@H]([Si](C)(C)C)CCC[C@@H]2O,0.9
C[C@H](c1cccc(O)c1)[C@H]1OO[C@H]2[C@@H]1[C@@H]([Si](C)(C)C)CCC[C@H]2O,1.5
C[C@H](c1cccc(O)c1)[C@H]1OO[C@H]2[C@H]1[C@@H]([Si](C)(C)C)CCC[C@@H]2O,3.2

**C7H11BO4S (±0.2 kcal/mol)**

isomer,ΔH relative to the lowest isomer listed (kcal/mol)
C=C[C@H](S/C=C\B(O)O)C(=O)OC,0.0
C=C[C@H](S/C=C/B(O)O)C(=O)OC,1.0